Computed deprotonation enthalpies (isolated molecules, 298.15 K, from a machine-learned potential, ±0.02 eV)

COC(=O)CC=CCN(C)C

ion formed: atom | deprotonation enthalpy (eV)
COC(=O)[CH-]C=CCN(C)C: C | 15.362

N#CC1CCCC1O

N#CC1CCCC1[O-]: O | 15.632
N#C[C-]1CCCC1O: C | 15.779

CC(=O)c1cc2ccc(F)cc2o1

[CH2-]C(=O)c1cc2ccc(F)cc2o1: C | 15.399

CS(=O)c1cccc(C=Cc2cccs2)c1

[CH2-]S(=O)c1cccc(C=Cc2cccs2)c1: C | 15.930

C=CC1COC(OC(C)=O)C1

C=CC1COC(OC([CH2-])=O)C1: C | 15.889

CCC(NC(=O)c1ccccc1)c1ccccc1

CCC([N-]C(=O)c1ccccc1)c1ccccc1: N | 15.074